**Computed bond strengths (gas phase, 298.15 K, ±1.9 kJ/mol)**

**NCN(C=O)CCCl**

bond: radicals formed; bond dissociation enthalpy (kJ/mol)
- N-H: [NH]CN(C=O)CCCl + [H]; 428
- C-H: NCN(C=O)C[CH]Cl + [H]; 412
- C-N: NC[N]CCCl + [CH]=O; 402
- C-H: NCN([C]=O)CCCl + [H]; 396
- C-H: N[CH]N(C=O)CCCl + [H]; 393
- C-N: NC[N]C=O + [CH2]CCl; 390
- C-H: NCN([CH]CCl)C=O + [H]; 386
- C-N: [CH2]N + O=C[N]CCCl; 381
- C-Cl: [CH2]CN(C=O)CN + [Cl]; 357
- C-N: [NH2] + [CH2]N(C=O)CCCl; 345
- C-C: [CH2]N(C=O)CN + [CH2]Cl; 341

**C#CCC(C)CC**

- C-H: [C]#CCC(C)CC + [H]; 557
- C-C: [C]#C + [CH2]C(C)CC; 527
- C-H: C#CCC([CH2])CC + [H]; 427
- C-H: C#CCC(C)C[CH2] + [H]; 423
- C-H: C#CCC(C)[CH]C + [H]; 414
- C-H: C#CC[C](C)CC + [H]; 410
- C-C: C#CCC([CH2])C + [CH3]; 375
- C-C: C#CC[CH]CC + [CH3]; 375
- C-H: C#C[CH]C(C)CC + [H]; 373
- C-C: C#CC[CH]C + [CH2]C; 369
- C-C: C#C[CH2] + C[CH]CC; 324

**Nc1ccc(C2CCC(C3CCC3)C2=O)cc1**

- C-H: Nc1[c]cc(C2CCC(C3CCC3)C2=O)cc1 + [H]; 473
- C-H: Nc1c[c]c(C2CCC(C3CCC3)C2=O)cc1 + [H]; 467
- C-N: [NH2] + O=C1C(c2cc[c]cc2)CCC1C1CCC1; 437
- C-H: Nc1ccc(C2CCC(C3C[CH]C3)C2=O)cc1 + [H]; 418
- C-H: Nc1ccc(C2CCC(C3[CH]CC3)C2=O)cc1 + [H]; 418
- C-H: Nc1ccc(C2C[CH]C(C3CCC3)C2=O)cc1 + [H]; 414
- C-H: Nc1ccc(C2[CH]CC(C3CCC3)C2=O)cc1 + [H]; 412
- C-H: Nc1ccc(C2CCC([C]3CCC3)C2=O)cc1 + [H]; 406
- C-C: Nc1cc[c]cc1 + O=C1[CH]CCC1C1CCC1; 394
- N-H: [NH]c1ccc(C2CCC(C3CCC3)C2=O)cc1 + [H]; 377
- C-H: Nc1ccc(C2CC[C](C3CCC3)C2=O)cc1 + [H]; 364
- C-C: Nc1ccc(C2CC[CH]C2=O)cc1 + [CH]1CCC1; 344
- C-H: Nc1ccc([C]2CCC(C3CCC3)C2=O)cc1 + [H]; 323